**Computed tautomeric equilibria (isolated molecules, 298.15 K, machine-learned potential, ±0.02 eV)**

{"tautomer_a": "C=CCOC(=O)NCS(C)(=O)=O", "tautomer_b": "C=CCOC(O)=NCS(C)(=O)=O", "delta_h_a_to_b_ev": 0.712, "delta_g_a_to_b_ev": 0.748, "b_at_equilibrium": "<1"}
{"tautomer_a": "C=CCC(=O)C(=O)P(C)C", "tautomer_b": "C=CC=C(O)C(=O)P(C)C", "delta_h_a_to_b_ev": -0.092, "delta_g_a_to_b_ev": -0.045, "b_at_equilibrium": 85}
{"tautomer_a": "C=CCC(=O)C(=O)P(C)C", "tautomer_b": "CC=CC(=O)C(=O)P(C)C", "delta_h_a_to_b_ev": -0.193, "delta_g_a_to_b_ev": -0.195, "b_at_equilibrium": ">99"}
{"tautomer_a": "N#CCC(=O)C(O)C(=O)O", "tautomer_b": "N#CC=C(O)C(O)=C(O)O", "delta_h_a_to_b_ev": 0.902, "delta_g_a_to_b_ev": 0.887, "b_at_equilibrium": "<1"}
{"tautomer_a": "N#CCC(=O)C(O)C(=O)O", "tautomer_b": "N#CCC(=O)C(=O)C(O)O", "delta_h_a_to_b_ev": 0.873, "delta_g_a_to_b_ev": 0.814, "b_at_equilibrium": "<1"}
{"tautomer_a": "N#CCC(=O)C(O)C(=O)O", "tautomer_b": "N#CCC(O)C(=O)C(=O)O", "delta_h_a_to_b_ev": 0.193, "delta_g_a_to_b_ev": 0.183, "b_at_equilibrium": "<1"}
{"tautomer_a": "N#CCC(=O)C(O)C(=O)O", "tautomer_b": "N#CC=C(O)C(=O)C(O)O", "delta_h_a_to_b_ev": 0.830, "delta_g_a_to_b_ev": 0.827, "b_at_equilibrium": "<1"}
{"tautomer_a": "NC(=O)C1C(=O)NC(=O)C1C(=O)O", "tautomer_b": "NC(=O)C1C(=O)NC(=O)C1=C(O)O", "delta_h_a_to_b_ev": 0.064, "delta_g_a_to_b_ev": 0.117, "b_at_equilibrium": 1}
{"tautomer_a": "NC(=O)C1C(=O)NC(=O)C1C(=O)O", "tautomer_b": "N=C(O)C1C(=O)NC(=O)C1C(=O)O", "delta_h_a_to_b_ev": 0.602, "delta_g_a_to_b_ev": 0.619, "b_at_equilibrium": "<1"}
{"tautomer_a": "NC(=O)C1C(=O)NC(=O)C1C(=O)O", "tautomer_b": "NC(=O)C1=C(O)NC(=O)C1=C(O)O", "delta_h_a_to_b_ev": 0.605, "delta_g_a_to_b_ev": 0.639, "b_at_equilibrium": "<1"}